**Bond dissociation enthalpies of NCc1cc(O)nnn1 (calculated, gas phase, 298.15 K, ±0.5 kcal/mol)**

{"bond": "C-H", "radicals_formed": "N[CH]c1cc(O)nnn1 + [H]", "bond_dissociation_enthalpy_kcal_per_mol": 75.9}
{"bond": "C-N", "radicals_formed": "[NH2] + [CH2]c1cc(O)nnn1", "bond_dissociation_enthalpy_kcal_per_mol": 76.5}
{"bond": "O-H", "radicals_formed": "NCc1cc([O])nnn1 + [H]", "bond_dissociation_enthalpy_kcal_per_mol": 95.3}
{"bond": "C-C", "radicals_formed": "[CH2]N + Oc1c[c]nnn1", "bond_dissociation_enthalpy_kcal_per_mol": 95.5}
{"bond": "N-H", "radicals_formed": "[NH]Cc1cc(O)nnn1 + [H]", "bond_dissociation_enthalpy_kcal_per_mol": 99.8}
{"bond": "C-H", "radicals_formed": "NCc1[c]c(O)nnn1 + [H]", "bond_dissociation_enthalpy_kcal_per_mol": 113.4}
{"bond": "C-O", "radicals_formed": "NCc1c[c]nnn1 + [OH]", "bond_dissociation_enthalpy_kcal_per_mol": 115.7}